**Calculated effects of one substituent (gas phase, 298.15 K, from a machine-learned potential, ±2 kJ/mol)**

Bond dissociation enthalpy

| substituent | molecule | product | bond dissociation enthalpy (kJ/mol) |
| --- | --- | --- | --- |
| chloro | ClC1CCN(Cc2ccccc2)C1 | ClC1[CH]N(Cc2ccccc2)CC1 + [H] | 365.7 |
| methylthio | CSC1CCN(Cc2ccccc2)C1 | CSC1[CH]N(Cc2ccccc2)CC1 + [H] | 375.0 |
| methylsulfonyl | CS(=O)(=O)C1CCN(Cc2ccccc2)C1 | CS(=O)(=O)C1[CH]N(Cc2ccccc2)CC1 + [H] | 378.9 |
| tert-butyl | CC(C)(C)C1CCN(Cc2ccccc2)C1 | CC(C)(C)C1[CH]N(Cc2ccccc2)CC1 + [H] | 379.9 |
| H | c1ccc(CN2CCCC2)cc1 | [CH]1CCCN1Cc1ccccc1 + [H] | 380.7 |
| carboxy | O=C(O)C1CCN(Cc2ccccc2)C1 | O=C(O)C1[CH]N(Cc2ccccc2)CC1 + [H] | 381.1 |
| amino | NC1CCN(Cc2ccccc2)C1 | NC1[CH]N(Cc2ccccc2)CC1 + [H] | 381.5 |
| cyano | N#CC1CCN(Cc2ccccc2)C1 | N#CC1[CH]N(Cc2ccccc2)CC1 + [H] | 382.4 |

| substituent | molecule | product | bond dissociation enthalpy (kJ/mol) |
| --- | --- | --- | --- |
| phenyl | CC(=O)C1=CC(c2ccccc2)C1 | CC(=O)C1=C[C](c2ccccc2)C1 + [H] | 324.9 |
| acetamido | CC(=O)NC1C=C(C(C)=O)C1 | CC(=O)N[C]1C=C(C(C)=O)C1 + [H] | 337.3 |
| dihydroxyboryl | CC(=O)C1=CC(B(O)O)C1 | CC(=O)C1=C[C](B(O)O)C1 + [H] | 344.5 |
| acetyl | CC(=O)C1=CC(C(C)=O)C1 | CC(=O)[C]1C=C(C(C)=O)C1 + [H] | 345.3 |
| carboxymethyl | CC(=O)C1=CC(CC(=O)O)C1 | CC(=O)C1=C[C](CC(=O)O)C1 + [H] | 362.1 |
| H | CC(=O)C1=CCC1 | CC(=O)C1=C[CH]C1 + [H] | 365.4 |

Proton affinity

| substituent | molecule | product | proton affinity (kJ/mol) |
| --- | --- | --- | --- |
| H | CC([SiH3])CN | CC([SiH3])C[NH3+] | 916.3 |
| cyanomethyl | N#CCCC([SiH3])CN | N#CCCC([SiH3])C[NH3+] | 931.0 |
| 4-pyridyl | NCC([SiH3])Cc1ccncc1 | [NH3+]CC([SiH3])Cc1ccncc1 | 931.5 |
| 4-chlorophenyl | NCC([SiH3])Cc1ccc(Cl)cc1 | [NH3+]CC([SiH3])Cc1ccc(Cl)cc1 | 940.5 |
| hydroxymethyl | NCC([SiH3])CCO | [NH3+]CC([SiH3])CCO | 964.7 |
| acetamido | CC(=O)NCC([SiH3])CN | CC(=O)NCC([SiH3])C[NH3+] | 983.5 |